Computed electron affinities of radicals (isolated molecules, 298.15 K, ±0.4 kcal/mol):

radical	anion	electron affinity (kcal/mol)
[NH]CCC=CCF	[NH-]CCC=CCF	23.1
O=C[CH]C=CCC1CC1	O=C[CH-]C=CCC1CC1	39.8
O=C[CH]C=CCC=O	O=C[CH-]C=CCC=O	50.0
O=C[CH]C=CCS	O=C[CH-]C=CCS	48.5
O=CCC=CC[S]	O=CCC=CC[S-]	54.3